# Tautomeric equilibria, calculated (isolated molecules, 298.15 K, from a machine-learned potential, ±0.6 kcal/mol)

tautomer A,tautomer B,ΔH (A to B) (kcal/mol),ΔG (A to B) (kcal/mol)
N#Cc1ccc(C(=N)O)c(C(=N)O)c1,N#Cc1ccc(C(N)=O)c(C(N)=O)c1,-26.1,-26.4
N#Cc1ccc(C(=N)O)c(C(N)=O)c1,N#Cc1ccc(C(N)=O)c(C(N)=O)c1,-12.2,-12.7
N#Cc1ccc(C(N)=O)c(C(=N)O)c1,N#Cc1ccc(C(N)=O)c(C(N)=O)c1,-12.5,-13.0
CS(=O)(=O)C1CCCC1=C(O)O,CS(=O)(=O)C1CCCC1C(=O)O,-17.3,-17.3